**Computed enthalpies of isomers (isolated molecules, 298.15 K)**

C15H20N2O4S (±0.014 eV)

isomer: relative enthalpy (eV)
CS[C@H]1[C@H](O)N(CN)[C@H](OC(=O)c2ccccc2)C[C@H]1C=O: 0.000
CS[C@H]1[C@H](C=O)C[C@@H](OC(=O)c2ccccc2)N(CN)[C@@H]1O: 0.041
CS[C@H]1[C@H](O)N(CN)[C@@H](OC(=O)c2ccccc2)C[C@H]1C=O: 0.089
CS[C@H]1[C@H](C=O)C[C@H](OC(=O)c2ccccc2)N(CN)[C@@H]1O: 0.193

C7H14FN (±0.008 eV)

CN[C@H]1C[C@@H](C)[C@]1(C)F: 0.000
CN[C@H]1C[C@H](C)[C@]1(C)F: 0.029
CN[C@H]1C[C@@H](C)[C@@]1(C)F: 0.030
CN[C@H]1C[C@H](C)[C@@]1(C)F: 0.052

C16H22N2O3S (±0.014 eV)

O=C(O[C@H]1Cc2c[nH]cc2CCO1)[C@@H]1CC[C@@H]2SCC[C@H]2N1: 0.000
O=C(O[C@H]1Cc2c[nH]cc2CCO1)[C@H]1CC[C@@H]2SCC[C@H]2N1: 0.161
O=C(O[C@H]1Cc2c[nH]cc2CCO1)[C@H]1CC[C@@H]2SCC[C@@H]2N1: 0.229
O=C(O[C@H]1Cc2c[nH]cc2CCO1)[C@H]1CC[C@H]2SCC[C@H]2N1: 0.325

C12H14N4O3S2 (±0.013 eV)

C[C@H]1[C@H](C#N)[C@@](S)(/C=N/O)[C@@H]1CSc1cncn1C(=O)O: 0.000
C[C@H]1[C@H](C#N)[C@](S)(/C=N/O)[C@H]1CSc1cncn1C(=O)O: 0.069
C[C@H]1[C@H](C#N)[C@](S)(/C=N\O)[C@@H]1CSc1cncn1C(=O)O: 0.114
C[C@H]1[C@H](C#N)[C@](S)(/C=N\O)[C@H]1CSc1cncn1C(=O)O: 0.117

C15H22N2O (±0.03 eV)

c1cc(OC[C@H]2CC[C@@H]3CCCC[C@H]3C2)ncn1: 0.000
CN(C)[C@H]1CCC[C@H](NC(=O)c2ccccc2)C1: 0.175
c1cc(OC[C@H]2CN[C@@H]3CCCC[C@H]3C2)ccn1: 0.616
CC(=O)Nc1cncc([C@H](C)CC2CCC2)c1C: 0.713
CNC1(/C=C/c2ccc(NO)cc2)CCCCC1: 2.520

C12H17P (±0.01 eV)

C/C(=C\c1ccc(C)cc1)P(C)C: 0.000
C/C(=C/c1ccc(C)cc1)P(C)C: 0.058